# Conformers, computed (isolated molecules, atoms numbered as in the SMILES, hydrogens last, ±0.1 kcal/mol)

## C#C[C@]1(S)C[C@H](S(N)(=O)=O)C[C@@H](Cl)[C@H](C(F)(F)F)N1

conformer: shape, relative energy (kcal/mol)
1: C2-C3-S4-H21 61°; C5-C6-S7-N8 175°; C6-S7-N8-H25 123°; C12-C14-C15-F16 -65°, 0.00
2: C2-C3-S4-H21 60°; C5-C6-S7-N8 64°; C6-S7-N8-H25 112°; C12-C14-C15-F16 176°, 0.18
3: C2-C3-S4-H21 -173°; C5-C6-S7-N8 -66°; C6-S7-N8-H25 116°; C12-C14-C15-F16 61°, 0.76
4: C2-C3-S4-H21 -56°; C5-C6-S7-N8 174°; C6-S7-N8-H25 -108°; C12-C14-C15-F16 -65°, 1.06
5: C2-C3-S4-H21 64°; C5-C6-S7-N8 64°; C6-S7-N8-H25 112°; C12-C14-C15-F16 47°, 1.75

## C#C[C@]1(S)C[C@H](S(N)(=O)=O)C[C@@H](Cl)[C@@H](C(F)(F)F)N1

1: C2-C3-S4-H21 64°; C5-C6-S7-N8 62°; C6-S7-N8-H25 -122°; C12-C14-C15-F16 -167°, 0.00
2: C2-C3-S4-H21 65°; C5-C6-S7-N8 174°; C6-S7-N8-H25 -111°; C12-C14-C15-F16 -48°, 0.20
3: C2-C3-S4-H21 64°; C5-C6-S7-N8 -61°; C6-S7-N8-H25 -120°; C12-C14-C15-F16 -167°, 0.54
4: C2-C3-S4-H21 -140°; C5-C6-S7-N8 65°; C6-S7-N8-H25 116°; C12-C14-C15-F16 -166°, 1.98
5: C2-C3-S4-H21 -83°; C5-C6-S7-N8 -62°; C6-S7-N8-H25 117°; C12-C14-C15-F16 -49°, 2.19

## FC(F)(F)c1ccc([C@H]2N[C@@H]2S)cc1

1: F1-C2-C5-C6 -63°; C7-C8-C9-N10 169°; N10-C11-S12-H20 81°, 0.00
2: F1-C2-C5-C6 -75°; C7-C8-C9-N10 -11°; N10-C11-S12-H20 -143°, 1.39
3: F1-C2-C5-C6 32°; C7-C8-C9-N10 -123°; N10-C11-S12-H20 -157°, 4.39
4: F1-C2-C5-C6 31°; C7-C8-C9-N10 -123°; N10-C11-S12-H20 -29°, 4.49

## C=C/C=C(\C#CC)C(=O)[C@H]1CO1

1: C1-C2-C3-C4 -180°; C3-C4-C8-O9 -4°; C4-C8-C10-C11 133°, 0.00
2: C1-C2-C3-C4 179°; C3-C4-C8-O9 164°; C4-C8-C10-C11 130°, 2.28
3: C1-C2-C3-C4 1°; C3-C4-C8-O9 -6°; C4-C8-C10-C11 133°, 3.61